# Geometry and vibrations (calculated, isolated molecules, Å, at the energy minimum)

## O=[N+]([O-])c1ncccc1O, C5H4N2O3

Vibrational wavenumbers, cm⁻¹: 56, 138, 262, 291, 378, 423, 444, 547, 555, 582, 675, 703, 758, 792, 830, 842, 887, 946, 1003, 1069, 1119, 1143, 1254, 1287, 1314, 1355, 1402, 1481, 1512, 1606, 1628, 1665, 3194, 3208, 3220, 3536
Zero-point energy: 251.9 kJ/mol
Entropy at 298.15 K (vibrations below 60 cm^-1 counted as 60): 363.1 J/(mol K)
Rotational constants (GHz): 2.409, 1.324, 0.855

14
O=[N+]([O-])c1ncccc1O
H -0.5636 -1.0306 -2.7481
C 1.4032 0.5438 -0.4921
H 2.3512 1.0428 -0.3551
C -0.2268 -0.6092 -1.8118
O -1.3271 0.0631 2.5795
C -0.6678 -0.2215 0.3778
O 0.9554 0.9418 1.7755
H 1.6594 0.1028 -2.5704
O -2.6927 -0.9439 1.2401
N -1.0492 -0.7250 -0.7823
C 0.5499 0.4301 0.6117
C 1.0152 0.0242 -1.7072
H 0.2394 0.7708 2.4157
N -1.6464 -0.3892 1.4666

## OCc1cccnc1C(F)(F)F, C7H6F3NO

Vibrational wavenumbers, cm⁻¹: 57, 96, 104, 154, 200, 282, 307, 338, 372, 381, 442, 488, 519, 591, 608, 624, 668, 763, 806, 824, 863, 971, 974, 1008, 1061, 1076, 1103, 1130, 1158, 1188, 1223, 1239, 1289, 1320, 1362, 1388, 1423, 1489, 1493, 1528, 1623, 1642, 3070, 3120, 3185, 3189, 3214, 3838
Zero-point energy: 333.7 kJ/mol
Entropy at 298.15 K (vibrations below 60 cm^-1 counted as 60): 417.4 J/(mol K)
Rotational constants (GHz): 1.226, 0.940, 0.612

18
OCc1cccnc1C(F)(F)F
C -1.2806 -0.4035 1.3113
H 0.4866 -2.3785 0.8545
H -1.0738 -1.0899 2.1298
C 0.2771 0.7358 -0.3855
F -1.8501 1.7567 -0.4716
N 1.3154 0.7707 -1.2147
C 2.0660 -0.3265 -1.3081
F -0.1978 2.8831 -1.2589
H 2.9043 -0.2704 -1.9891
C 1.8078 -1.4851 -0.5874
C 0.7228 -1.4966 0.2741
H 2.4441 -2.3503 -0.6988
H -2.7067 -0.2722 0.0073
O -2.4249 -0.9225 0.6547
C -0.0781 -0.3648 0.3998
F -0.3964 2.6219 0.8645
C -0.5321 2.0160 -0.3238
H -1.4835 0.5764 1.7417

## Oc1cccnc1O, C5H5NO2

Vibrational wavenumbers, cm⁻¹: 181, 303, 305, 405, 449, 475, 497, 563, 588, 595, 767, 782, 805, 891, 934, 978, 1071, 1106, 1181, 1210, 1271, 1305, 1365, 1406, 1510, 1517, 1658, 1667, 3195, 3207, 3221, 3802, 3806
Zero-point energy: 257.3 kJ/mol
Entropy at 298.15 K (vibrations below 60 cm^-1 counted as 60): 329.9 J/(mol K)
Rotational constants (GHz): 3.440, 2.379, 1.406

13
Oc1cccnc1O
C 0.4441 -0.3543 -0.8459
C 1.1513 -0.2308 1.3070
H -0.1865 0.6139 2.7461
H 1.5328 -1.0659 -2.1970
C -1.0341 0.5821 0.7625
H -1.3559 0.1216 -2.3468
O -1.7259 0.4286 -1.5130
H -1.9794 1.0329 1.0275
C -0.0358 0.3475 1.7111
O 0.6465 -0.6923 -2.1454
N 1.3913 -0.5811 0.0309
H 1.9477 -0.4280 2.0099
C -0.7961 0.2258 -0.5469